**Computed proton affinities (isolated molecules, 298.15 K, ±0.5 kcal/mol)**

O=CC([SiH3])Cc1ccco1

| ion formed | atom | proton affinity (kcal/mol) |
| --- | --- | --- |
| [OH+]=CC([SiH3])Cc1ccco1 | O | 198.8 |

O=CCC(O)C=O

| ion formed | atom | proton affinity (kcal/mol) |
| --- | --- | --- |
| O=CC(O)CC=[OH+] | O | 195.4 |
| O=CCC([OH2+])C=O | O | 193.8 |

O=CCCB(O)O

| ion formed | atom | proton affinity (kcal/mol) |
| --- | --- | --- |
| OB(O)CCC=[OH+] | O | 201.4 |

O=CCCBr

| ion formed | atom | proton affinity (kcal/mol) |
| --- | --- | --- |
| [OH+]=CCCBr | O | 187.9 |

O=CCCC(F)(F)F

| ion formed | atom | proton affinity (kcal/mol) |
| --- | --- | --- |
| [OH+]=CCCC(F)(F)F | O | 181.1 |

O=CCCCCl

| ion formed | atom | proton affinity (kcal/mol) |
| --- | --- | --- |
| [OH+]=CCCCCl | O | 192.4 |

C#CC(CC=O)CC(N)=O

| ion formed | atom | proton affinity (kcal/mol) |
| --- | --- | --- |
| C#CC(CC=O)CC(N)=[OH+] | O | 220.0 |

C#CCC(C)CC=O

| ion formed | atom | proton affinity (kcal/mol) |
| --- | --- | --- |
| C#CCC(C)CC=[OH+] | O | 196.0 |

C#CCC(CC=O)C(C)=O

| ion formed | atom | proton affinity (kcal/mol) |
| --- | --- | --- |
| C#CCC(CC=O)C(C)=[OH+] | O | 207.3 |

C#CCC(CC=O)C(F)F

| ion formed | atom | proton affinity (kcal/mol) |
| --- | --- | --- |
| C#CCC(CC=[OH+])C(F)F | O | 192.2 |

C#CCC(CC=O)C[N+](=O)[O-]

| ion formed | atom | proton affinity (kcal/mol) |
| --- | --- | --- |
| C#CCC(CC=[OH+])C[N+](=O)[O-] | O | 195.4 |